# Calculated enthalpies of homolysis of C1CCOCOC1 (gas phase, 298.15 K, ±0.4 kcal/mol)

| bond | radicals formed | enthalpy of homolysis (kcal/mol) |
| --- | --- | --- |
| C-H | [CH]1CCOCOC1 + hydrogen atom, [H] | 99.4 |
| C-H | [CH]1OCCCCO1 + hydrogen atom, [H] | 96.3 |
| C-H | [CH]1CCCOCO1 + hydrogen atom, [H] | 96.0 |